Calculated vibrations (isolated molecules, harmonic):

OCc1ccc(C(F)(F)F)o1, C6H5F3O2:

Frequencies (harmonic, cm-1): 35, 60, 106, 135, 169, 266, 323, 364, 376, 432, 444, 550, 587, 640, 702, 747, 767, 820, 881, 944, 965, 989, 1036, 1064, 1133, 1188, 1198, 1222, 1242, 1276, 1355, 1376, 1416, 1424, 1501, 1616, 1664, 3036, 3132, 3266, 3282, 3838
Zero-point energy: 284.5 kJ/mol
Entropy at 298.15 K (vibrations below 60 cm^-1 counted as 60): 415.2 J/(mol K)
Rotational constants (GHz): 2.297, 0.651, 0.573

C[C@H](CCC[C@@H]1CCCO1)c1cc[nH]n1, C12H20N2O:

Frequencies (harmonic, cm-1): 17, 28, 33, 44, 92, 95, 138, 190, 208, 223, 239, 249, 269, 367, 398, 450, 486, 498, 527, 588, 634, 662, 672, 736, 766, 773, 840, 865, 872, 879, 893, 915, 943, 948, 952, 973, 995, 1008, 1037, 1051, 1064, 1081, 1092, 1107, 1121, 1133, 1153, 1163, 1189, 1200, 1210, 1233, 1256, 1276, 1300, 1305, 1312, 1317, 1340, 1347, 1351, 1365, 1387, 1392, 1404, 1412, 1419, 1425, 1481, 1488, 1490, 1493, 1496, 1503, 1504, 1506, 1513, 1538, 1577, 2976, 3012, 3016, 3023, 3033, 3035, 3041, 3051, 3056, 3062, 3073, 3087, 3092, 3108, 3112, 3119, 3120, 3258, 3276, 3690
Zero-point energy: 817.9 kJ/mol
Entropy at 298.15 K (vibrations below 60 cm^-1 counted as 60): 517.2 J/(mol K)
Rotational constants (GHz): 0.957, 0.334, 0.277

COC(=O)[SiH2]C, C3H8O2Si:

Frequencies (harmonic, cm-1): 18, 121, 124, 149, 159, 247, 342, 429, 438, 543, 700, 749, 760, 811, 892, 900, 964, 996, 1178, 1201, 1228, 1299, 1462, 1464, 1469, 1495, 1507, 1733, 2258, 2262, 3044, 3066, 3132, 3135, 3148, 3182
Zero-point energy: 278.8 kJ/mol
Entropy at 298.15 K (vibrations below 60 cm^-1 counted as 60): 376.9 J/(mol K)
Rotational constants (GHz): 7.012, 1.570, 1.324

NCC/C=C/CBr, C5H10BrN:

Frequencies (harmonic, cm-1): 34, 71, 113, 173, 226, 271, 310, 374, 442, 515, 620, 822, 837, 868, 910, 913, 983, 1002, 1092, 1111, 1121, 1170, 1180, 1233, 1242, 1325, 1333, 1344, 1375, 1425, 1483, 1488, 1522, 1657, 1716, 2973, 3042, 3078, 3097, 3105, 3126, 3160, 3178, 3501, 3591
Zero-point energy: 383.7 kJ/mol
Entropy at 298.15 K (vibrations below 60 cm^-1 counted as 60): 395.6 J/(mol K)
Rotational constants (GHz): 3.510, 0.659, 0.575

NCC/C=C\CBr, C5H10BrN:

Frequencies (harmonic, cm-1): 56, 74, 112, 189, 244, 276, 312, 415, 496, 542, 660, 757, 836, 879, 891, 912, 979, 1007, 1041, 1111, 1118, 1168, 1179, 1236, 1243, 1292, 1339, 1354, 1420, 1436, 1483, 1498, 1519, 1661, 1704, 2978, 3052, 3079, 3103, 3108, 3145, 3171, 3191, 3497, 3586
Zero-point energy: 384.9 kJ/mol
Entropy at 298.15 K (vibrations below 60 cm^-1 counted as 60): 390.9 J/(mol K)
Rotational constants (GHz): 3.150, 0.854, 0.718

C#C/C=C/[C@H](C=O)c1ccncc1, C11H9NO:

Frequencies (harmonic, cm-1): 32, 55, 65, 79, 110, 147, 206, 239, 257, 345, 383, 408, 425, 506, 565, 621, 629, 656, 671, 712, 763, 785, 830, 847, 889, 939, 982, 983, 1006, 1008, 1015, 1036, 1089, 1094, 1108, 1208, 1242, 1254, 1274, 1301, 1329, 1335, 1374, 1418, 1447, 1531, 1610, 1646, 1683, 1781, 2162, 2938, 2992, 3169, 3174, 3175, 3187, 3190, 3193, 3463
Zero-point energy: 440.0 kJ/mol
Entropy at 298.15 K (vibrations below 60 cm^-1 counted as 60): 463.2 J/(mol K)
Rotational constants (GHz): 1.056, 0.545, 0.421